Computed positions (Å), a relaxed molecule. Atoms in the order of the SMILES, hydrogens last

## C=CCCOC(=O)OCC#N

C1: at (1.966, -0.406, 0.891)
C2: at (1.257, -1.352, 0.280)
C3: at (1.219, -1.530, -1.207)
C4: at (-0.134, -1.169, -1.795)
O5: at (-0.414, 0.222, -1.541)
C6: at (-1.115, 0.465, -0.446)
O7: at (-1.688, -0.323, 0.254)
O8: at (-1.106, 1.800, -0.247)
C9: at (-1.751, 2.194, 0.956)
C10: at (-0.892, 1.943, 2.121)
N11: at (-0.207, 1.763, 3.033)
H12: at (1.933, -0.280, 1.963)
H13: at (2.591, 0.274, 0.327)
H14: at (0.623, -2.007, 0.865)
H15: at (1.985, -0.910, -1.674)
H16: at (1.424, -2.570, -1.477)
H17: at (-0.133, -1.262, -2.877)
H18: at (-0.934, -1.774, -1.373)
H19: at (-1.929, 3.260, 0.861)
H20: at (-2.692, 1.664, 1.085)

Bonds of each atom but hydrogen, with their lengths:
C1: C2 1.331, H12 1.080, H13 1.082
C2: C1 1.331, C3 1.498, H14 1.083
C3: C2 1.498, C4 1.519, H15 1.091, H16 1.094
C4: C3 1.519, O5 1.441, H17 1.086, H18 1.088
O5: C4 1.441, C6 1.323
C6: O5 1.323, O7 1.200, O8 1.350
O7: C6 1.200
O8: C6 1.350, C9 1.421
C9: O8 1.421, C10 1.469, H19 1.085, H20 1.088
C10: C9 1.469, N11 1.155
N11: C10 1.155

Angles: C1–C2–C3 124°, C2–C3–C4 112°, C3–C4–O5 110°, C4–O5–C6 115°, O5–C6–O7 128°, O5–C6–O8 107°, O7–C6–O8 125°, C6–O8–C9 113°, O8–C9–C10 111°, C9–C10–N11 179°